Heats of reaction, calculated (isolated molecules, 298.15 K, ±0.9 kcal/mol)

reaction	heat of reaction (kcal/mol)
C[Si](C)(CS(C)(=O)=O)c1cncnn1 + ClCl = C[Si](C)(CS(C)(=O)=O)c1nncnc1Cl + Cl	-30.2
C[Si](C)(CS(C)(=O)=O)c1cncnn1 + ClCl = C[Si](C)(c1cncnn1)C(Cl)S(C)(=O)=O + Cl	-23.9
CC(C)C1(CCc2ncon2)CC(NCNN)OO1 + ClCl = CC(C)C1(CCc2ncon2)OOC(NCNN)C1Cl + Cl	-27.4
CC(C)C1(CCc2ncon2)CC(NCNN)OO1 + ClCl = CC(C)C1(CCc2noc(Cl)n2)CC(NCNN)OO1 + Cl	-24.4